Calculated conformers of CP(C)[C@H]1[C@H]2NCN[C@H]2N[C@H]1/C=C/[C@H]1CCCCCSC1 (gas phase, atoms numbered as in the SMILES, hydrogens last, ±0.004 eV)

| conformer | shape | energy above the lowest (eV) |
| --- | --- | --- |
| 1 | C1-P2-C4-C5 169°; N10-C11-C12-C13 -124°; C12-C13-C14-C15 -119° | 0.000 |
| 2 | C1-P2-C4-C5 176°; N10-C11-C12-C13 -120°; C12-C13-C14-C15 113° | 0.031 |
| 3 | C1-P2-C4-C5 59°; N10-C11-C12-C13 -5°; C12-C13-C14-C15 -115° | 0.042 |
| 4 | C1-P2-C4-C5 175°; N10-C11-C12-C13 -119°; C12-C13-C14-C15 -121° | 0.045 |
| 5 | C1-P2-C4-C5 76°; N10-C11-C12-C13 -115°; C12-C13-C14-C15 2° | 0.050 |